**Computed bond dissociation enthalpy by substituent (isolated molecules, 298.15 K, from a machine-learned potential, ±0.5 kcal/mol)**

{"substituent": "tert-butyl", "molecule": "CC(C)(C)c1cccnc1C(C)(C)C", "product": "CC(C)(C)c1c[c]cnc1C(C)(C)C + [H]", "bond_dissociation_enthalpy_kcal_per_mol": 112.8}
{"substituent": "isopropyl", "molecule": "CC(C)c1cccnc1C(C)(C)C", "product": "CC(C)c1c[c]cnc1C(C)(C)C + [H]", "bond_dissociation_enthalpy_kcal_per_mol": 113.0}
{"substituent": "acetyl", "molecule": "CC(=O)c1cccnc1C(C)(C)C", "product": "CC(=O)c1c[c]cnc1C(C)(C)C + [H]", "bond_dissociation_enthalpy_kcal_per_mol": 113.6}
{"substituent": "methylsulfonyl", "molecule": "CC(C)(C)c1ncccc1S(C)(=O)=O", "product": "CC(C)(C)c1nc[c]cc1S(C)(=O)=O + [H]", "bond_dissociation_enthalpy_kcal_per_mol": 113.9}
{"substituent": "ethyl", "molecule": "CCc1cccnc1C(C)(C)C", "product": "CCc1c[c]cnc1C(C)(C)C + [H]", "bond_dissociation_enthalpy_kcal_per_mol": 113.1}
{"substituent": "acetoxy", "molecule": "CC(=O)Oc1cccnc1C(C)(C)C", "product": "CC(=O)Oc1c[c]cnc1C(C)(C)C + [H]", "bond_dissociation_enthalpy_kcal_per_mol": 113.3}
{"substituent": "phenyl", "molecule": "CC(C)(C)c1ncccc1-c1ccccc1", "product": "CC(C)(C)c1nc[c]cc1-c1ccccc1 + [H]", "bond_dissociation_enthalpy_kcal_per_mol": 113.1}
{"substituent": "methylthio", "molecule": "CSc1cccnc1C(C)(C)C", "product": "CSc1c[c]cnc1C(C)(C)C + [H]", "bond_dissociation_enthalpy_kcal_per_mol": 113.1}
{"substituent": "hydroxy", "molecule": "CC(C)(C)c1ncccc1O", "product": "CC(C)(C)c1nc[c]cc1O + [H]", "bond_dissociation_enthalpy_kcal_per_mol": 113.1}
{"substituent": "vinyl", "molecule": "C=Cc1cccnc1C(C)(C)C", "product": "C=Cc1c[c]cnc1C(C)(C)C + [H]", "bond_dissociation_enthalpy_kcal_per_mol": 113.2}
{"substituent": "amino", "molecule": "CC(C)(C)c1ncccc1N", "product": "CC(C)(C)c1nc[c]cc1N + [H]", "bond_dissociation_enthalpy_kcal_per_mol": 113.0}
{"substituent": "cyano", "molecule": "CC(C)(C)c1ncccc1C#N", "product": "CC(C)(C)c1nc[c]cc1C#N + [H]", "bond_dissociation_enthalpy_kcal_per_mol": 114.1}
{"substituent": "mercapto", "molecule": "CC(C)(C)c1ncccc1S", "product": "CC(C)(C)c1nc[c]cc1S + [H]", "bond_dissociation_enthalpy_kcal_per_mol": 113.3}
{"substituent": "methoxy", "molecule": "COc1cccnc1C(C)(C)C", "product": "COc1c[c]cnc1C(C)(C)C + [H]", "bond_dissociation_enthalpy_kcal_per_mol": 112.8}
{"substituent": "cyclopropyl", "molecule": "CC(C)(C)c1ncccc1C1CC1", "product": "CC(C)(C)c1nc[c]cc1C1CC1 + [H]", "bond_dissociation_enthalpy_kcal_per_mol": 113.1}
{"substituent": "acetamido", "molecule": "CC(=O)Nc1cccnc1C(C)(C)C", "product": "CC(=O)Nc1c[c]cnc1C(C)(C)C + [H]", "bond_dissociation_enthalpy_kcal_per_mol": 113.1}
{"substituent": "chloro", "molecule": "CC(C)(C)c1ncccc1Cl", "product": "CC(C)(C)c1nc[c]cc1Cl + [H]", "bond_dissociation_enthalpy_kcal_per_mol": 113.4}
{"substituent": "methoxycarbonyl", "molecule": "COC(=O)c1cccnc1C(C)(C)C", "product": "COC(=O)c1c[c]cnc1C(C)(C)C + [H]", "bond_dissociation_enthalpy_kcal_per_mol": 113.7}
{"substituent": "trifluoromethyl", "molecule": "CC(C)(C)c1ncccc1C(F)(F)F", "product": "CC(C)(C)c1nc[c]cc1C(F)(F)F + [H]", "bond_dissociation_enthalpy_kcal_per_mol": 114.0}
{"substituent": "fluoro", "molecule": "CC(C)(C)c1ncccc1F", "product": "CC(C)(C)c1nc[c]cc1F + [H]", "bond_dissociation_enthalpy_kcal_per_mol": 113.3}

{"substituent": "2-oxopropyl", "molecule": "CC(=O)CC(CBr)C(=O)O", "product": "CC(=O)C[C](CBr)C(=O)O + [H]", "bond_dissociation_enthalpy_kcal_per_mol": 90.7}
{"substituent": "2-furyl", "molecule": "O=C(O)C(CBr)c1ccco1", "product": "O=C(O)[C](CBr)c1ccco1 + [H]", "bond_dissociation_enthalpy_kcal_per_mol": 77.0}
{"substituent": "trimethylsilyl", "molecule": "C[Si](C)(C)C(CBr)C(=O)O", "product": "C[Si](C)(C)[C](CBr)C(=O)O + [H]", "bond_dissociation_enthalpy_kcal_per_mol": 91.6}
{"substituent": "propynyl", "molecule": "CC#CC(CBr)C(=O)O", "product": "CC#C[C](CBr)C(=O)O + [H]", "bond_dissociation_enthalpy_kcal_per_mol": 81.2}
{"substituent": "4-methoxyphenyl", "molecule": "COc1ccc(C(CBr)C(=O)O)cc1", "product": "COc1ccc([C](CBr)C(=O)O)cc1 + [H]", "bond_dissociation_enthalpy_kcal_per_mol": 83.1}
{"substituent": "H", "molecule": "O=C(O)CCBr", "product": "O=C(O)[CH]CBr + [H]", "bond_dissociation_enthalpy_kcal_per_mol": 93.6}
{"substituent": "isopropyl", "molecule": "CC(C)C(CBr)C(=O)O", "product": "CC(C)[C](CBr)C(=O)O + [H]", "bond_dissociation_enthalpy_kcal_per_mol": 89.5}

{"substituent": "chloro", "molecule": "Oc1cccc2cc(Cl)[nH]c12", "product": "Oc1cccc2[c]c(Cl)[nH]c12 + [H]", "bond_dissociation_enthalpy_kcal_per_mol": 121.3}
{"substituent": "methylsulfonyl", "molecule": "CS(=O)(=O)c1cc2cccc(O)c2[nH]1", "product": "CS(=O)(=O)c1[c]c2cccc(O)c2[nH]1 + [H]", "bond_dissociation_enthalpy_kcal_per_mol": 121.2}
{"substituent": "tert-butyl", "molecule": "CC(C)(C)c1cc2cccc(O)c2[nH]1", "product": "CC(C)(C)c1[c]c2cccc(O)c2[nH]1 + [H]", "bond_dissociation_enthalpy_kcal_per_mol": 119.4}
{"substituent": "nitro", "molecule": "O=[N+]([O-])c1cc2cccc(O)c2[nH]1", "product": "O=[N+]([O-])c1[c]c2cccc(O)c2[nH]1 + [H]", "bond_dissociation_enthalpy_kcal_per_mol": 122.1}
{"substituent": "cyano", "molecule": "N#Cc1cc2cccc(O)c2[nH]1", "product": "N#Cc1[c]c2cccc(O)c2[nH]1 + [H]", "bond_dissociation_enthalpy_kcal_per_mol": 121.0}
{"substituent": "trifluoromethyl", "molecule": "Oc1cccc2cc(C(F)(F)F)[nH]c12", "product": "Oc1cccc2[c]c(C(F)(F)F)[nH]c12 + [H]", "bond_dissociation_enthalpy_kcal_per_mol": 120.9}
{"substituent": "phenyl", "molecule": "Oc1cccc2cc(-c3ccccc3)[nH]c12", "product": "Oc1cccc2[c]c(-c3ccccc3)[nH]c12 + [H]", "bond_dissociation_enthalpy_kcal_per_mol": 119.6}
{"substituent": "benzyl", "molecule": "Oc1cccc2cc(Cc3ccccc3)[nH]c12", "product": "Oc1cccc2[c]c(Cc3ccccc3)[nH]c12 + [H]", "bond_dissociation_enthalpy_kcal_per_mol": 119.9}
{"substituent": "formyl", "molecule": "O=Cc1cc2cccc(O)c2[nH]1", "product": "O=Cc1[c]c2cccc(O)c2[nH]1 + [H]", "bond_dissociation_enthalpy_kcal_per_mol": 120.2}
{"substituent": "aminomethyl", "molecule": "NCc1cc2cccc(O)c2[nH]1", "product": "NCc1[c]c2cccc(O)c2[nH]1 + [H]", "bond_dissociation_enthalpy_kcal_per_mol": 119.8}
{"substituent": "mercapto", "molecule": "Oc1cccc2cc(S)[nH]c12", "product": "Oc1cccc2[c]c(S)[nH]c12 + [H]", "bond_dissociation_enthalpy_kcal_per_mol": 120.5}
{"substituent": "methoxycarbonyl", "molecule": "COC(=O)c1cc2cccc(O)c2[nH]1", "product": "COC(=O)c1[c]c2cccc(O)c2[nH]1 + [H]", "bond_dissociation_enthalpy_kcal_per_mol": 120.7}
{"substituent": "acetoxy", "molecule": "CC(=O)Oc1cc2cccc(O)c2[nH]1", "product": "CC(=O)Oc1[c]c2cccc(O)c2[nH]1 + [H]", "bond_dissociation_enthalpy_kcal_per_mol": 121.4}
{"substituent": "vinyl", "molecule": "C=Cc1cc2cccc(O)c2[nH]1", "product": "C=Cc1[c]c2cccc(O)c2[nH]1 + [H]", "bond_dissociation_enthalpy_kcal_per_mol": 120.0}
{"substituent": "isopropyl", "molecule": "CC(C)c1cc2cccc(O)c2[nH]1", "product": "CC(C)c1[c]c2cccc(O)c2[nH]1 + [H]", "bond_dissociation_enthalpy_kcal_per_mol": 119.8}
{"substituent": "amino", "molecule": "Nc1cc2cccc(O)c2[nH]1", "product": "Nc1[c]c2cccc(O)c2[nH]1 + [H]", "bond_dissociation_enthalpy_kcal_per_mol": 120.3}
{"substituent": "acetyl", "molecule": "CC(=O)c1cc2cccc(O)c2[nH]1", "product": "CC(=O)c1[c]c2cccc(O)c2[nH]1 + [H]", "bond_dissociation_enthalpy_kcal_per_mol": 119.8}
{"substituent": "ethynyl", "molecule": "C#Cc1cc2cccc(O)c2[nH]1", "product": "C#Cc1[c]c2cccc(O)c2[nH]1 + [H]", "bond_dissociation_enthalpy_kcal_per_mol": 120.6}
{"substituent": "methyl", "molecule": "Cc1cc2cccc(O)c2[nH]1", "product": "Cc1[c]c2cccc(O)c2[nH]1 + [H]", "bond_dissociation_enthalpy_kcal_per_mol": 119.9}
{"substituent": "methylthio", "molecule": "CSc1cc2cccc(O)c2[nH]1", "product": "CSc1[c]c2cccc(O)c2[nH]1 + [H]", "bond_dissociation_enthalpy_kcal_per_mol": 120.3}